## Conformers, calculated (gas phase, atoms numbered as in the SMILES, hydrogens last, machine-learned potential, ±0.004 eV)

### C[C@H](Nc1ccc(F)cc1)C(=O)O

conformer: shape, ΔE (eV)
1: C1-C2-N3-C4 91°; C2-N3-C4-C5 164°; C1-C2-C11-O12 125°; C2-C11-O13-H23 -180°; hydrogen bond N3-H···O12 2.16 Å, 0.000
2: C1-C2-N3-C4 180°; C2-N3-C4-C5 162°; C1-C2-C11-O12 86°; C2-C11-O13-H23 177°, 0.002
3: C1-C2-N3-C4 -178°; C2-N3-C4-C5 -20°; C1-C2-C11-O12 -97°; C2-C11-O13-H23 -179°, 0.013
4: C1-C2-N3-C4 163°; C2-N3-C4-C5 -166°; C1-C2-C11-O12 -97°; C2-C11-O13-H23 -178°, 0.081

### O=C(CCC1CNC1)c1cnc2cscc2c1

1: O1-C2-C3-C4 7°; C2-C3-C4-C5 73°; C3-C4-C5-C6 68°; O1-C2-C9-C10 178°, 0.000
2: O1-C2-C3-C4 -105°; C2-C3-C4-C5 61°; C3-C4-C5-C6 -176°; O1-C2-C9-C10 8°, 0.003
3: O1-C2-C3-C4 3°; C2-C3-C4-C5 -179°; C3-C4-C5-C6 -170°; O1-C2-C9-C10 -1°, 0.004
4: O1-C2-C3-C4 99°; C2-C3-C4-C5 -65°; C3-C4-C5-C6 -170°; O1-C2-C9-C10 -2°, 0.008
5: O1-C2-C3-C4 16°; C2-C3-C4-C5 75°; C3-C4-C5-C6 179°; O1-C2-C9-C10 169°, 0.015

### O=C(Cl)CCC(=O)Cc1ccccc1

1: O1-C2-C4-C5 -5°; C2-C4-C5-C6 -68°; C4-C5-C6-O7 -18°; C5-C6-C8-C9 57°; C6-C8-C9-C10 -110°, 0.000
2: O1-C2-C4-C5 -7°; C2-C4-C5-C6 -69°; C4-C5-C6-O7 -7°; C5-C6-C8-C9 -57°; C6-C8-C9-C10 -54°, 0.006
3: O1-C2-C4-C5 11°; C2-C4-C5-C6 69°; C4-C5-C6-O7 5°; C5-C6-C8-C9 -74°; C6-C8-C9-C10 -68°, 0.007
4: O1-C2-C4-C5 1°; C2-C4-C5-C6 -179°; C4-C5-C6-O7 -4°; C5-C6-C8-C9 -73°; C6-C8-C9-C10 110°, 0.034
5: O1-C2-C4-C5 -3°; C2-C4-C5-C6 -67°; C4-C5-C6-O7 -21°; C5-C6-C8-C9 167°; C6-C8-C9-C10 -107°, 0.042

### N=C(Cc1ccc(N)cc1)OCCF

1: N1-C2-C3-C4 0°; C2-C3-C4-C5 -88°; C6-C7-N8-H20 27°; N1-C2-O11-C12 -1°; C2-O11-C12-C13 -80°, 0.000
2: N1-C2-C3-C4 1°; C2-C3-C4-C5 -87°; C6-C7-N8-H20 -27°; N1-C2-O11-C12 0°; C2-O11-C12-C13 -80°, 0.000
3: N1-C2-C3-C4 -4°; C2-C3-C4-C5 -85°; C6-C7-N8-H20 -156°; N1-C2-O11-C12 1°; C2-O11-C12-C13 178°, 0.010
4: N1-C2-C3-C4 0°; C2-C3-C4-C5 89°; C6-C7-N8-H20 -26°; N1-C2-O11-C12 0°; C2-O11-C12-C13 -180°, 0.044
5: N1-C2-C3-C4 0°; C2-C3-C4-C5 94°; C6-C7-N8-H20 27°; N1-C2-O11-C12 3°; C2-O11-C12-C13 -83°, 0.048

### FC(F)(F)c1cccc(NCBr)c1

1: F1-C2-C5-C6 -92°; C8-C9-N10-C11 -10°; C9-N10-C11-Br12 -69°, 0.000
2: F1-C2-C5-C6 -91°; C8-C9-N10-C11 171°; C9-N10-C11-Br12 -68°, 0.002
3: F1-C2-C5-C6 -69°; C8-C9-N10-C11 171°; C9-N10-C11-Br12 -69°, 0.005

### CSN1CCN(Cl)CC1

1: C1-S2-N3-C4 66°; S2 on N3 equatorial; Cl7 on N6 equatorial, 0.000
2: C1-S2-N3-C4 -117°; S2 on N3 equatorial; Cl7 on N6 equatorial, 0.048
3: C1-S2-N3-C4 -66°; S2 on N3 equatorial; Cl7 on N6 axial, 0.053
4: C1-S2-N3-C4 108°; S2 on N3 equatorial; Cl7 on N6 axial, 0.113
5: C1-S2-N3-C4 -117°; S2 on N3 axial; Cl7 on N6 axial, 0.143